Calculated positions (Å), relaxed molecules. Atoms in the order of the SMILES, hydrogens last

atom	x (Å)	y (Å)	z (Å)
C1	0.444	1.634	4.369
O2	-0.062	2.292	3.225
C3	-0.468	1.506	2.193
C4	-0.968	2.182	1.077
C5	-1.403	1.466	-0.021
C6	-1.352	0.068	-0.040
C7	-1.802	-0.683	-1.254
O8	-0.772	-0.709	-2.266
C9	0.151	-1.685	-2.169
N10	0.063	-2.615	-1.311
C11	1.234	-1.460	-3.186
C12	2.125	-0.299	-2.804
F13	2.852	-0.629	-1.669
C14	-0.855	-0.591	1.077
C15	-0.414	0.115	2.195
H16	0.710	2.418	5.071
H17	-0.310	0.985	4.818
H18	1.331	1.047	4.127
H19	-1.007	3.261	1.101
H20	-1.793	1.996	-0.882
H21	-2.083	-1.704	-1.010
H22	-2.631	-0.174	-1.739
H23	0.856	-3.241	-1.403
H24	0.770	-1.233	-4.146
H25	1.836	-2.360	-3.294
H26	1.537	0.589	-2.575
H27	2.837	-0.078	-3.597
H28	-0.795	-1.670	1.066
H29	-0.031	-0.427	3.046

Bonds of each atom but hydrogen, with their lengths:
C1: O2 1.413, H16 1.085, H17 1.091, H18 1.091
O2: C1 1.413, C3 1.359
C3: O2 1.359, C4 1.397, C15 1.392
C4: C3 1.397, C5 1.381, H19 1.080
C5: C4 1.381, C6 1.399, H20 1.084
C6: C5 1.399, C7 1.497, C14 1.389
C7: C6 1.497, O8 1.444, H21 1.087, H22 1.087
O8: C7 1.444, C9 1.347
C9: O8 1.347, N10 1.268, C11 1.503
N10: C9 1.268, H23 1.014
C11: C9 1.503, C12 1.513, H24 1.090, H25 1.088
C12: C11 1.513, F13 1.388, H26 1.089, H27 1.088
F13: C12 1.388
C14: C6 1.389, C15 1.394, H28 1.081
C15: C3 1.392, C14 1.394, H29 1.079

Double bond: C9=N10
Aromatic bonds: C3:C4, C3:C15, C4:C5, C5:C6, C6:C14, C14:C15

SMILES: COc1ccc(COC(=N)CCF)cc1

atom	x (Å)	y (Å)	z (Å)
C1	0.087	-2.217	2.207
C2	0.728	-1.719	1.152
C3	0.465	-2.174	-0.259
C4	-0.153	-1.047	-1.039
S5	-1.693	-1.000	-1.554
O6	0.770	-0.079	-1.189
C7	0.403	1.171	-1.734
S8	0.270	2.406	-0.438
C9	-1.116	1.894	0.521
O10	1.439	2.316	0.382
O11	-0.054	3.623	-1.120
H12	-0.652	-2.998	2.099
H13	0.294	-1.859	3.205
H14	1.459	-0.929	1.275
H15	1.404	-2.445	-0.745
H16	-0.210	-3.024	-0.271
H17	-0.534	1.122	-2.283
H18	1.221	1.520	-2.361
H19	-1.998	1.861	-0.111
H20	-0.909	0.924	0.966
H21	-1.221	2.652	1.295

Bonds of each atom but hydrogen, with their lengths:
C1: C2 1.331, H12 1.081, H13 1.080
C2: C1 1.331, C3 1.506, H14 1.083
C3: C2 1.506, C4 1.503, H15 1.091, H16 1.085
C4: C3 1.503, S5 1.625, O6 1.346
S5: C4 1.625
O6: C4 1.346, C7 1.412
C7: O6 1.412, S8 1.795, H17 1.087, H18 1.088
S8: C7 1.795, C9 1.761, O10 1.431, O11 1.432
C9: S8 1.761, H19 1.086, H20 1.087, H21 1.088
O10: S8 1.431
O11: S8 1.432

Double bonds: C1=C2, C4=S5, S8=O10, S8=O11

SMILES: C=CCC(=S)OCS(C)(=O)=O

atom	x (Å)	y (Å)	z (Å)
O1	-2.305	0.914	-0.272
C2	-1.109	0.905	-0.150
C3	-0.398	1.986	0.641
O4	1.007	1.797	0.775
C5	1.394	1.140	1.877
F6	2.699	0.971	1.820
F7	0.814	-0.063	1.993
F8	1.099	1.808	2.995
O9	-0.284	0.011	-0.682
C10	-0.917	-1.071	-1.398
C11	0.157	-2.105	-1.604
O12	0.621	-2.630	-0.379
H13	-0.529	2.925	0.109
H14	-0.883	2.072	1.611
H15	-1.308	-0.693	-2.341
H16	-1.735	-1.459	-0.796
H17	-0.259	-2.940	-2.165
H18	0.977	-1.675	-2.187
H19	0.954	-1.897	0.146

Bonds of each atom but hydrogen, with their lengths:
O1: C2 1.202
C2: O1 1.202, C3 1.516, O9 1.328
C3: C2 1.516, O4 1.424, H13 1.087, H14 1.088
O4: C3 1.424, C5 1.340
C5: O4 1.340, F6 1.317, F7 1.341, F8 1.335
F6: C5 1.317
F7: C5 1.341
F8: C5 1.335
O9: C2 1.328, C10 1.444
C10: O9 1.444, C11 1.505, H15 1.089, H16 1.087
C11: C10 1.505, O12 1.411, H17 1.089, H18 1.094
O12: C11 1.411, H19 0.961

Double bond: O1=C2

SMILES: O=C(COC(F)(F)F)OCCO